# Calculated conformers of CC(=O)[C@@]12CC[C@@]1(C(=O)C[C@H](C)c1cc(N)[nH]n1)COO2 (gas phase, atoms numbered as in the SMILES, hydrogens last, machine-learned potential, ±0.1 kcal/mol)

conformer: shape, energy above the lowest (kcal/mol)
- 1: C1-C2-C4-C5 102°; C6-C7-C8-O9 8°; C7-C8-C10-C11 -147°; C8-C10-C11-C12 -172°; C10-C11-C13-C14 -170°, 0.00
- 2: C1-C2-C4-C5 104°; C6-C7-C8-O9 -82°; C7-C8-C10-C11 -138°; C8-C10-C11-C12 -174°; C10-C11-C13-C14 -103°, 1.71
- 3: C1-C2-C4-C5 99°; C6-C7-C8-O9 35°; C7-C8-C10-C11 97°; C8-C10-C11-C12 -180°; C10-C11-C13-C14 71°, 1.86
- 4: C1-C2-C4-C5 99°; C6-C7-C8-O9 34°; C7-C8-C10-C11 98°; C8-C10-C11-C12 -180°; C10-C11-C13-C14 71°, 2.19